Reaction enthalpies from bond strengths, calculated (gas phase, 298.15 K, bond dissociation enthalpies in kJ/mol, ±1.9 kJ/mol):

OCC1C=CCCC1 + N → NCC1C=CCCC1 + O
Broken: C-O in OCC1C=CCCC1 398.7, N-H in N 448.6
Formed: C-N in NCC1C=CCCC1 360.4, O-H in O 496.4
ΔH = 847.3 - 856.8 = -9.5 kJ/mol

CNc1conn1 + N → NNc1conn1 + C
Broken: N-C in CNc1conn1 294.1, N-H in N 448.6
Formed: N-N in NNc1conn1 214.5, C-H in C 438.0
ΔH = 742.7 - 652.5 = 90.2 kJ/mol

CC(CS)CC(N)=O + [H][H] → CC(CS)CC=O + N
Broken: C-N in CC(CS)CC(N)=O 415.4, H-H in [H][H] 435.4
Formed: C-H in CC(CS)CC=O 374.0, N-H in N 448.6
ΔH = 850.8 - 822.6 = 28.2 kJ/mol

[N-]=[N+]=CC1CC1 + CCl → CC(=[N+]=[N-])C1CC1 + Cl
Broken: C-H in [N-]=[N+]=CC1CC1 388.5, C-Cl in CCl 349.7
Formed: C-C in CC(=[N+]=[N-])C1CC1 345.1, H-Cl in Cl 431.1
ΔH = 738.2 - 776.2 = -38.0 kJ/mol